# Bonds broken and formed (calculated, isolated molecules, 298.15 K, bond dissociation enthalpies in kJ/mol, ±2 kJ/mol)

CC(=O)Nc1cnc(C=O)cn1 + chloromethane, CCl -> methane, C + CC(=O)Nc1cnc(C=O)c(Cl)n1: ΔH -8.5 kJ/mol
  broken: H-C in CC(=O)Nc1cnc(C=O)cn1 458.8, C-Cl in chloromethane, CCl 349.7
  formed: H-C in methane, C 438.0, C-Cl in CC(=O)Nc1cnc(C=O)c(Cl)n1 379.0